Computed acidities (isolated molecules, 298.15 K, ±0.02 eV)

**N#CC1CN=NN1**

ion formed: atom; deprotonation enthalpy (eV)
N#CC1CN=N[N-]1: N; 14.903
N#C[C-]1CN=NN1: C; 15.593

**N#CCC1CN=NN1**

N#CCC1CN=N[N-]1: N; 15.036
N#C[CH-]C1CN=NN1: C; 15.513

**NC(=O)N1CCN=N1**

[NH-]C(=O)N1CCN=N1: N; 15.405